Distorted molecules, calculated positions (Å) and forces (kcal/mol/Å, ±0.2). Atoms in the order of the SMILES, hydrogens last

**C#CC[C@@H]1O[C@@H]1F**

Energy above the relaxed shape: 65.7 kcal/mol

{"atoms": ["C", "C", "C", "C", "O", "C", "F", "H", "H", "H", "H", "H"],
 "positions": [[0.959, -2.566, 1.051], [0.215, -1.404, 0.876], [-0.67, -0.267, 0.642], [0.173, 0.889, 0.137], [-0.631, 2.17, -0.432], [-0.058, 1.218, -1.335], [-0.84, 0.515, -2.183], [1.522, -3.285, 1.026], [-1.174, 0.201, 1.521], [-1.502, -0.299, 0.012], [1.091, 1.165, 0.66], [0.858, 1.707, -1.886]],
 "forces": [[-271.7, 384.6, -29.1], [116.5, -211.5, 27.2], [16.8, 61.4, 50.5], [-32.3, 25.9, -73.1], [18.6, -74.9, 3.3], [78.2, 62.0, 21.9], [1.6, 5.8, 22.8], [135.2, -170.3, -2.8], [14.4, -24.5, 7.7], [-22.5, -28.9, -34.4], [-7.9, -1.0, -9.1], [-46.9, -28.5, 14.9]]}

**CC(=O)O/N=C/C=C\C(=O)O**

Energy above the relaxed shape: 16.7 kcal/mol

{"atoms": ["C", "C", "O", "O", "N", "C", "C", "C", "C", "O", "O", "H", "H", "H", "H", "H", "H", "H"],
 "positions": [[-1.879, -2.088, 2.979], [-0.595, -1.303, 2.695], [0.333, -1.017, 3.453], [-0.578, -0.809, 1.43], [0.516, -0.036, 1.082], [0.374, 0.252, -0.167], [1.474, 1.01, -0.721], [1.596, 1.588, -1.969], [0.529, 1.379, -3.001], [-0.532, 0.741, -2.986], [0.887, 1.931, -4.187], [-1.864, -2.342, 4.024], [-2.729, -1.424, 2.825], [-1.868, -2.857, 2.334], [-0.516, -0.061, -0.781], [2.185, 1.277, 0.055], [2.427, 2.142, -2.256], [0.249, 1.735, -4.823]],
 "forces": [[27.5, 84.9, 40.3], [55.2, 38.2, 47.6], [-53.0, -29.5, -21.7], [-34.6, -16.4, -11.0], [1.2, -3.1, -10.3], [-16.8, -6.6, -20.0], [4.9, 38.4, -20.2], [-63.5, -51.8, 35.2], [-32.0, -27.6, -35.9], [43.4, 23.3, 26.5], [56.4, 23.1, 47.8], [2.5, -10.7, 3.8], [0.8, -2.8, -6.9], [-10.4, -67.6, -46.0], [25.4, 7.3, 17.2], [7.9, -4.6, -7.2], [27.3, 19.9, -7.6], [-42.2, -14.5, -31.6]]}